## Proton affinities, calculated (gas phase, 298.15 K, ±0.5 kcal/mol)

### C=CC(Cc1ccc(C#N)cc1)N=O

ion formed	atom	proton affinity (kcal/mol)
C=CC(Cc1ccc(C#[NH+])cc1)N=O	N	196.1

### CCc1cc(C(C)=O)cc(C(=O)OC)c1

ion formed	atom	proton affinity (kcal/mol)
CCc1cc(C(=O)OC)cc(C(C)=[OH+])c1	O	206.3
CCc1cc(C(C)=O)cc(C(=[OH+])OC)c1	O	203.5
CCc1cc(C(C)=O)cc(C(=O)[OH+]C)c1	O	181.5

### Cn1nccc1OCN

ion formed	atom	proton affinity (kcal/mol)
Cn1[nH+]ccc1OCN	N	226.7
Cn1nccc1OC[NH3+]	N	206.8

### C=CC=C(O)CC=O

ion formed	atom	proton affinity (kcal/mol)
C=CC=C(O)CC=[OH+]	O	196.1

### CC(=O)NC1=CC(=O)C=CC1=O

ion formed	atom	proton affinity (kcal/mol)
CC(=O)NC1=CC(=[OH+])C=CC1=O	O	207.4
CC(=[OH+])NC1=CC(=O)C=CC1=O	O	205.7

### N#CC(O)C(=O)OCS

ion formed	atom	proton affinity (kcal/mol)
N#CC(O)C(=[OH+])OCS	O	186.0
[NH+]#CC(O)C(=O)OCS	N	184.3
N#CC(O)C(=O)OC[SH2+]	S	176.7
N#CC(O)C(=O)[OH+]CS	O	168.0

### C=CC(SC=CC(F)(F)F)C(C)(C)C

ion formed	atom	proton affinity (kcal/mol)
C=CC([SH+]C=CC(F)(F)F)C(C)(C)C	S	195.2

### CN(C)C1CCC(Br)CC1

ion formed	atom	proton affinity (kcal/mol)
C[NH+](C)C1CCC(Br)CC1	N	231.4

### CC(=O)c1cc2cccc([N+](=O)[O-])c2[nH]1

ion formed	atom	proton affinity (kcal/mol)
CC(=[OH+])c1cc2cccc([N+](=O)[O-])c2[nH]1	O	205.6

### CSCN=CCC(N)=O

ion formed	atom	proton affinity (kcal/mol)
CSC[NH+]=CCC(N)=O	N	229.4
C[SH+]CN=CCC(N)=O	S	210.5

### CC(=O)NC1CCCCC1C(=O)O

ion formed	atom	proton affinity (kcal/mol)
CC(=[OH+])NC1CCCCC1C(=O)O	O	218.9